Enthalpies of homolysis, calculated (gas phase, 298.15 K, some bonds left out, ±0.03 eV)

CC(=O)c1cc(C(=O)O)cc(CN)n1

| bond | radicals formed | enthalpy of homolysis (eV) |
| --- | --- | --- |
| C-C | methyl radical ([CH3]) + NCc1cc(C(=O)O)cc([C]=O)n1 | 3.835 |
| C-C | acetyl radical (C[C]=O) + NCc1cc(C(=O)O)c[c]n1 | 4.049 |
| C-C | CC(=O)c1c[c]cc(CN)n1 + O=[C]O | 4.497 |
| C-O | CC(=O)c1cc([C]=O)cc(CN)n1 + hydroxyl radical ([OH]) | 4.776 |
| C-C | CC(=O)c1cc(C(=O)O)c[c]n1 + [CH2]N | 4.036 |
| C-N | [CH2]c1cc(C(=O)O)cc(C(C)=O)n1 + amino radical ([NH2]) | 3.234 |
| C-H | [CH2]C(=O)c1cc(C(=O)O)cc(CN)n1 + hydrogen atom ([H]) | 4.153 |
| C-H | CC(=O)c1[c]c(C(=O)O)cc(CN)n1 + hydrogen atom ([H]) | 5.048 |
| O-H | CC(=O)c1cc(C([O])=O)cc(CN)n1 + hydrogen atom ([H]) | 4.770 |
| C-H | CC(=O)c1cc(C(=O)O)[c]c(CN)n1 + hydrogen atom ([H]) | 4.969 |
| C-H | CC(=O)c1cc(C(=O)O)cc([CH]N)n1 + hydrogen atom ([H]) | 3.453 |
| N-H | CC(=O)c1cc(C(=O)O)cc(C[NH])n1 + hydrogen atom ([H]) | 4.323 |

CC(=O)c1cc(C(C)(C)C)cc(C(N)=O)n1

| bond | radicals formed | enthalpy of homolysis (eV) |
| --- | --- | --- |
| C-C | methyl radical ([CH3]) + CC(C)(C)c1cc([C]=O)nc(C(N)=O)c1 | 3.819 |
| C-C | acetyl radical (C[C]=O) + CC(C)(C)c1c[c]nc(C(N)=O)c1 | 4.087 |
| C-C | CC(=O)c1c[c]cc(C(N)=O)n1 + tert-butyl radical (C[C](C)C) | 4.345 |
| C-C | C[C](C)c1cc(C(C)=O)nc(C(N)=O)c1 + methyl radical ([CH3]) | 3.291 |
| C-C | CC(=O)c1cc(C(C)(C)C)c[c]n1 + N[C]=O | 4.335 |
| C-N | CC(=O)c1cc(C(C)(C)C)cc([C]=O)n1 + amino radical ([NH2]) | 4.534 |
| C-H | [CH2]C(=O)c1cc(C(C)(C)C)cc(C(N)=O)n1 + hydrogen atom ([H]) | 4.162 |
| C-H | CC(=O)c1[c]c(C(C)(C)C)cc(C(N)=O)n1 + hydrogen atom ([H]) | 4.956 |
| C-H | [CH2]C(C)(C)c1cc(C(C)=O)nc(C(N)=O)c1 + hydrogen atom ([H]) | 4.443 |
| C-H | CC(=O)c1cc(C(C)(C)C)[c]c(C(N)=O)n1 + hydrogen atom ([H]) | 4.970 |
| N-H | CC(=O)c1cc(C(C)(C)C)cc(C([NH])=O)n1 + hydrogen atom ([H]) | 5.041 |

CC(=O)c1cc(C(C)C)cc(C(C)(C)C)n1

| bond | radicals formed | enthalpy of homolysis (eV) |
| --- | --- | --- |
| C-C | methyl radical ([CH3]) + CC(C)c1cc([C]=O)nc(C(C)(C)C)c1 | 3.830 |
| C-C | acetyl radical (C[C]=O) + CC(C)c1c[c]nc(C(C)(C)C)c1 | 4.061 |
| C-C | CC(=O)c1c[c]cc(C(C)(C)C)n1 + isopropyl radical (C[CH]C) | 4.384 |
| C-C | C[CH]c1cc(C(C)=O)nc(C(C)(C)C)c1 + methyl radical ([CH3]) | 3.350 |
| C-C | CC(=O)c1cc(C(C)C)c[c]n1 + tert-butyl radical (C[C](C)C) | 4.185 |
| C-C | C[C](C)c1cc(C(C)C)cc(C(C)=O)n1 + methyl radical ([CH3]) | 3.313 |
| C-H | [CH2]C(=O)c1cc(C(C)C)cc(C(C)(C)C)n1 + hydrogen atom ([H]) | 4.179 |
| C-H | CC(=O)c1[c]c(C(C)C)cc(C(C)(C)C)n1 + hydrogen atom ([H]) | 4.970 |
| C-H | C[C](C)c1cc(C(C)=O)nc(C(C)(C)C)c1 + hydrogen atom ([H]) | 3.765 |
| C-H | [CH2]C(C)c1cc(C(C)=O)nc(C(C)(C)C)c1 + hydrogen atom ([H]) | 4.411 |
| C-H | CC(=O)c1cc(C(C)C)[c]c(C(C)(C)C)n1 + hydrogen atom ([H]) | 4.830 |
| C-H | [CH2]C(C)(C)c1cc(C(C)C)cc(C(C)=O)n1 + hydrogen atom ([H]) | 4.437 |

CC(=O)c1cc(C(C)C)cc(C)n1

| bond | radicals formed | enthalpy of homolysis (eV) |
| --- | --- | --- |
| C-C | methyl radical ([CH3]) + Cc1cc(C(C)C)cc([C]=O)n1 | 3.830 |
| C-C | C[CH]c1cc(C)nc(C(C)=O)c1 + methyl radical ([CH3]) | 3.349 |
| C-C | CC(=O)c1cc(C(C)C)c[c]n1 + methyl radical ([CH3]) | 4.344 |
| C-H | [CH2]C(=O)c1cc(C(C)C)cc(C)n1 + hydrogen atom ([H]) | 4.144 |
| C-H | CC(=O)c1[c]c(C(C)C)cc(C)n1 + hydrogen atom ([H]) | 4.969 |
| C-H | C[C](C)c1cc(C)nc(C(C)=O)c1 + hydrogen atom ([H]) | 3.766 |
| C-H | [CH2]C(C)c1cc(C)nc(C(C)=O)c1 + hydrogen atom ([H]) | 4.418 |
| C-H | CC(=O)c1cc(C(C)C)[c]c(C)n1 + hydrogen atom ([H]) | 4.884 |
| C-H | [CH2]c1cc(C(C)C)cc(C(C)=O)n1 + hydrogen atom ([H]) | 3.952 |

CC(=O)c1cc(C)nc(CO)c1

| bond | radicals formed | enthalpy of homolysis (eV) |
| --- | --- | --- |
| C-C | methyl radical ([CH3]) + Cc1cc([C]=O)cc(CO)n1 | 3.733 |
| C-C | acetyl radical (C[C]=O) + Cc1c[c]cc(CO)n1 | 4.166 |
| C-C | CC(=O)c1c[c]nc(CO)c1 + methyl radical ([CH3]) | 4.411 |
| C-C | CC(=O)c1c[c]nc(C)c1 + [CH2]O | 4.253 |
| C-O | [CH2]c1cc(C(C)=O)cc(C)n1 + hydroxyl radical ([OH]) | 3.677 |
| C-H | [CH2]C(=O)c1cc(C)nc(CO)c1 + hydrogen atom ([H]) | 4.181 |
| C-H | CC(=O)c1[c]c(C)nc(CO)c1 + hydrogen atom ([H]) | 4.901 |
| C-H | [CH2]c1cc(C(C)=O)cc(CO)n1 + hydrogen atom ([H]) | 3.939 |
| O-H | CC(=O)c1cc(C)nc(C[O])c1 + hydrogen atom ([H]) | 4.604 |
| C-H | CC(=O)c1[c]c(CO)nc(C)c1 + hydrogen atom ([H]) | 4.895 |

CC(=O)c1cc(C2CC2)cc(-c2ccccc2)n1

| bond | radicals formed | enthalpy of homolysis (eV) |
| --- | --- | --- |
| C-C | methyl radical ([CH3]) + O=[C]c1cc(C2CC2)cc(-c2ccccc2)n1 | 3.839 |
| C-C | acetyl radical (C[C]=O) + [c]1cc(C2CC2)cc(-c2ccccc2)n1 | 4.086 |
| C-C | CC(=O)c1c[c]cc(-c2ccccc2)n1 + [CH]1CC1 | 4.933 |
| C-C | CC(=O)c1cc(C2CC2)c[c]n1 + phenyl radical ([c]1ccccc1) | 4.973 |
| C-H | [CH2]C(=O)c1cc(C2CC2)cc(-c2ccccc2)n1 + hydrogen atom ([H]) | 4.145 |
| C-H | CC(=O)c1[c]c(C2CC2)cc(-c2ccccc2)n1 + hydrogen atom ([H]) | 4.978 |
| C-H | CC(=O)c1cc([C]2CC2)cc(-c2ccccc2)n1 + hydrogen atom ([H]) | 4.304 |
| C-H | CC(=O)c1cc(C2[CH]C2)cc(-c2ccccc2)n1 + hydrogen atom ([H]) | 4.720 |
| C-H | CC(=O)c1cc(C2CC2)[c]c(-c2ccccc2)n1 + hydrogen atom ([H]) | 4.843 |
| C-H | CC(=O)c1cc(C2CC2)cc(-c2[c]cccc2)n1 + hydrogen atom ([H]) | 4.829 |
| C-H | CC(=O)c1cc(C2CC2)cc(-c2c[c]ccc2)n1 + hydrogen atom ([H]) | 4.883 |
| C-H | CC(=O)c1cc(C2CC2)cc(-c2cc[c]cc2)n1 + hydrogen atom ([H]) | 4.896 |

CC(=O)c1cc(C=O)cc(N)n1

| bond | radicals formed | enthalpy of homolysis (eV) |
| --- | --- | --- |
| C-C | methyl radical ([CH3]) + Nc1cc(C=O)cc([C]=O)n1 | 3.841 |
| C-C | acetyl radical (C[C]=O) + Nc1cc(C=O)c[c]n1 | 4.079 |
| C-C | CC(=O)c1c[c]cc(N)n1 + formyl radical ([CH]=O) | 4.206 |
| C-N | CC(=O)c1cc(C=O)c[c]n1 + amino radical ([NH2]) | 4.623 |
| C-H | [CH2]C(=O)c1cc(C=O)cc(N)n1 + hydrogen atom ([H]) | 4.145 |
| C-H | CC(=O)c1[c]c(C=O)cc(N)n1 + hydrogen atom ([H]) | 5.070 |
| C-H | CC(=O)c1cc([C]=O)cc(N)n1 + hydrogen atom ([H]) | 3.990 |
| C-H | CC(=O)c1cc(C=O)[c]c(N)n1 + hydrogen atom ([H]) | 4.983 |
| N-H | CC(=O)c1cc(C=O)cc([NH])n1 + hydrogen atom ([H]) | 4.212 |

CC(=O)c1cc(CO)nc(-c2ccccc2)c1

| bond | radicals formed | enthalpy of homolysis (eV) |
| --- | --- | --- |
| C-C | methyl radical ([CH3]) + O=[C]c1cc(CO)nc(-c2ccccc2)c1 | 3.740 |
| C-C | acetyl radical (C[C]=O) + OCc1c[c]cc(-c2ccccc2)n1 | 4.173 |
| C-C | CC(=O)c1c[c]nc(-c2ccccc2)c1 + [CH2]O | 4.226 |
| C-O | [CH2]c1cc(C(C)=O)cc(-c2ccccc2)n1 + hydroxyl radical ([OH]) | 3.663 |
| C-C | CC(=O)c1c[c]nc(CO)c1 + phenyl radical ([c]1ccccc1) | 5.021 |
| C-H | [CH2]C(=O)c1cc(CO)nc(-c2ccccc2)c1 + hydrogen atom ([H]) | 4.180 |
| C-H | CC(=O)c1[c]c(CO)nc(-c2ccccc2)c1 + hydrogen atom ([H]) | 4.899 |
| C-H | CC(=O)c1cc([CH]O)nc(-c2ccccc2)c1 + hydrogen atom ([H]) | 3.435 |
| O-H | CC(=O)c1cc(C[O])nc(-c2ccccc2)c1 + hydrogen atom ([H]) | 4.599 |
| C-H | CC(=O)c1cc(CO)nc(-c2[c]cccc2)c1 + hydrogen atom ([H]) | 4.841 |
| C-H | CC(=O)c1cc(CO)nc(-c2c[c]ccc2)c1 + hydrogen atom ([H]) | 4.890 |
| C-H | CC(=O)c1cc(CO)nc(-c2cc[c]cc2)c1 + hydrogen atom ([H]) | 4.899 |
| C-H | CC(=O)c1[c]c(-c2ccccc2)nc(CO)c1 + hydrogen atom ([H]) | 4.860 |